Calculated geometry and vibrations of N/C=C\[SiH3], C2H7NSi (isolated molecules, Å, at the energy minimum)

Harmonic vibrations (cm^-1): 78, 208, 264, 429, 518, 560, 642, 673, 747, 790, 959, 964, 979, 991, 1070, 1151, 1318, 1408, 1640, 1687, 2214, 2238, 2249, 3154, 3175, 3577, 3695
Zero-point energy: 53.4 kcal/mol
Entropy at 298.15 K (vibrations below 60 cm^-1 counted as 60): 316.2 J/(mol K)
Rotational constants (GHz): 13.641, 3.335, 2.769

11
C2H7NSi
C 0.61 0.73 0.05
H -0.53 -1.68 0.20
H 0.84 -2.43 0.84
H -0.91 1.77 -1.98
H -1.95 1.79 0.17
H 1.32 1.55 0.07
Si -1.04 1.02 -0.71
H -1.71 -0.27 -1.00
C 1.03 -0.42 0.60
N 0.30 -1.58 0.76
H 2.03 -0.48 1.02